Computed electron affinities of radicals (isolated molecules, 298.15 K, machine-learned potential, ±2 kJ/mol)

radical	anion	electron affinity (kJ/mol)
NC[C](N)C(=O)OCCO	NC[C-](N)C(=O)OCCO	129.1
[NH]C(CN)C(=O)OCCO	[NH-]C(CN)C(=O)OCCO	154.2
COc1nn[nH]c1[NH]	COc1nn[nH]c1[NH-]	155.6
[CH2]C(=O)NCN=CCC=O	[CH2-]C(=O)NCN=CCC=O	191.0
CC(C)[CH]C(=O)CBr	CC(C)[CH-]C(=O)CBr	208.9
CC(C)CC(=O)[CH]Br	CC(C)CC(=O)[CH-]Br	213.0
COC1=C(N)[N]N=N1	COc1nn[n-]c1N	218.7
NCCC(=O)[CH]CO	NCCC(=O)[CH-]CO	222.4
NC[CH]C(=O)CCO	NC[CH-]C(=O)CCO	229.4
NCCC(=O)CC[O]	NCCC(=O)CC[O-]	247.2
NCC(N)C(=O)OCC[O]	NCC(N)C(=O)OCC[O-]	248.3
CC(=O)NCN=C[CH]C=O	CC(=O)NCN=C[CH-]C=O	260.7
CC(=O)[N]CN=CCC=O	CC(=O)[N-]CN=CCC=O	293.7
BrC1=CC(c2ccncc2)=N[N]1	Brc1cc(-c2ccncc2)n[n-]1	347.6